**Vibrations (computed, gas phase, harmonic)**

C=CCC/N=C\c1ccc(N)cc1, C11H14N2

Harmonic vibrations (cm^-1): 20, 50, 74, 89, 139, 163, 217, 264, 300, 302, 354, 387, 417, 420, 466, 496, 544, 592, 638, 656, 703, 728, 800, 831, 838, 848, 858, 877, 931, 932, 965, 978, 981, 1029, 1032, 1053, 1077, 1093, 1147, 1162, 1199, 1225, 1237, 1277, 1314, 1314, 1329, 1357, 1360, 1385, 1420, 1458, 1470, 1480, 1486, 1556, 1625, 1654, 1672, 1688, 1693, 3005, 3034, 3058, 3083, 3087, 3139, 3161, 3169, 3175, 3185, 3212, 3231, 3574, 3679
Zero-point energy: 601 kJ/mol
Entropy at 298.15 K (vibrations below 60 cm^-1 counted as 60): 467.8 J/(mol K)
Rotational constants (GHz): 1.627, 0.344, 0.334

C=CCC/N=C\c1ccc([N+](=O)[O-])cc1, C11H12N2O2

Harmonic vibrations (cm^-1): 17, 37, 57, 63, 80, 127, 146, 190, 247, 269, 303, 336, 378, 417, 441, 456, 524, 538, 580, 637, 669, 696, 731, 761, 820, 846, 856, 862, 872, 886, 936, 937, 974, 992, 1000, 1027, 1035, 1053, 1077, 1122, 1133, 1162, 1199, 1217, 1240, 1277, 1316, 1322, 1342, 1362, 1386, 1388, 1406, 1446, 1459, 1481, 1486, 1532, 1586, 1647, 1651, 1693, 1694, 3010, 3039, 3065, 3092, 3093, 3141, 3159, 3188, 3211, 3234, 3236, 3236
Zero-point energy: 563 kJ/mol
Entropy at 298.15 K (vibrations below 60 cm^-1 counted as 60): 499.3 J/(mol K)
Rotational constants (GHz): 1.263, 0.244, 0.239

C=CC/N=C/C#N, C5H6N2

Harmonic vibrations (cm^-1): 58, 122, 128, 183, 321, 413, 426, 481, 559, 677, 921, 932, 948, 996, 1016, 1022, 1054, 1179, 1254, 1315, 1346, 1384, 1464, 1490, 1680, 1698, 2286, 3000, 3070, 3073, 3148, 3178, 3243
Zero-point energy: 264 kJ/mol
Entropy at 298.15 K (vibrations below 60 cm^-1 counted as 60): 358.4 J/(mol K)
Rotational constants (GHz): 10.428, 1.057, 1.027